Enthalpies of isomers, computed (isolated molecules, 298.15 K)

C5H8N2OS (±0.19 kcal/mol)

isomer: relative enthalpy (kcal/mol)
- C#C[C@@H]1NC[C@@](N)(O)S1: 0.4
- C#C[C@@H]1NC[C@](N)(O)S1: 0.0

C6H11NO2 (±0.19 kcal/mol)

- CC[C@@H]1N[C@@H]1C(=O)OC: 1.7
- CC[C@@H]1N[C@H]1C(=O)OC: 0.0

C11H21N (±0.2 kcal/mol)

- CN(C)[C@@H]1CC[C@H]2CCCC[C@H]21: 0.9
- CN(C)[C@@H]1CC[C@@H]2CCCC[C@@H]21: 0.0
- CN(C)[C@@H]1CC[C@H]2CCCC[C@@H]21: 3.1
- CN(C)[C@@H]1CC[C@@H]2CCCC[C@H]21: 0.6

C11H13N (±0.2 kcal/mol)

- c1cnc2c(c1)[C@@H]1CCC[C@H]1C2: 10.0
- c1cnc2c(c1)[C@@H]1CCC[C@@H]1C2: 0.0

C22H39NO (±0.3 kcal/mol)

- C(C[C@@H]1CC[C@@H]2CCC[C@H]2CCN1)C[C@@H]1C[C@@H]2CCCC[C@H]2CO1: 0.0
- C(C[C@@H]1CC[C@@H]2CCC[C@@H]2CCN1)C[C@@H]1C[C@@H]2CCCC[C@@H]2CO1: 9.0
- C(C[C@@H]1CC[C@@H]2CCC[C@@H]2CCN1)C[C@H]1C[C@H]2CCCC[C@H]2CO1: 3.9
- C(C[C@@H]1CC[C@@H]2CCC[C@H]2CCN1)C[C@@H]1C[C@@H]2CCCC[C@@H]2CO1: 7.2

C15H27N3O (±0.8 kcal/mol)

- CN[C@@]1(/C(N)=N/[C@@H]2CCC[C@H]3[C@@H]2C[C@@H]3OC)C[C@H]1C: 29.6
- C[C@H]1CC[C@H]([C@@H](CO)N(C#N)C[C@H]2CCNC2)CC1: 0.0

C5H7BrO3 (±0.19 kcal/mol)

- CO[C@@H](O)/C=C/C(=O)Br: 0.0
- CO[C@@H](O)/C=C\C(=O)Br: 2.1

C4H10NOP (±0.17 kcal/mol)

- CP(C)/C=N\CO: 1.9
- CP(C)/C=N/CO: 0.0